## Vibrations, computed (isolated molecules, harmonic)

### C[Si](C)(C)[C@@H]1CCCCC[C@H](CCS)C1, C13H28SSi

Frequencies (harmonic, cm-1): 28, 41, 47, 74, 100, 111, 140, 152, 155, 162, 170, 184, 201, 209, 230, 238, 252, 266, 271, 300, 303, 354, 392, 416, 439, 467, 476, 589, 622, 676, 682, 692, 695, 709, 718, 748, 760, 774, 784, 819, 846, 858, 861, 875, 882, 906, 907, 968, 981, 1002, 1010, 1044, 1058, 1088, 1106, 1115, 1126, 1150, 1159, 1169, 1213, 1223, 1248, 1270, 1275, 1286, 1286, 1293, 1296, 1315, 1325, 1329, 1347, 1367, 1373, 1385, 1391, 1396, 1404, 1412, 1422, 1458, 1460, 1461, 1470, 1471, 1476, 1477, 1480, 1485, 1489, 1492, 1498, 1505, 1525, 2704, 2988, 2998, 3001, 3011, 3013, 3018, 3020, 3023, 3025, 3026, 3032, 3038, 3048, 3053, 3058, 3062, 3064, 3071, 3076, 3085, 3104, 3104, 3106, 3108, 3109, 3112, 3118
Zero-point energy: 1013 kJ/mol
Entropy at 298.15 K (vibrations below 60 cm^-1 counted as 60): 597.4 J/(mol K)
Rotational constants (GHz): 0.478, 0.359, 0.233

### O=C[C@@H]1COC(=O)[C@H]1[C@@H]1CO1, C7H8O4

Frequencies (harmonic, cm-1): 49, 61, 70, 141, 177, 210, 225, 322, 338, 420, 517, 561, 642, 708, 710, 848, 850, 892, 925, 952, 978, 1032, 1072, 1090, 1127, 1137, 1150, 1164, 1180, 1203, 1231, 1254, 1277, 1292, 1340, 1359, 1409, 1423, 1467, 1533, 1539, 1773, 1847, 2980, 3033, 3044, 3088, 3124, 3134, 3158, 3223
Zero-point energy: 384 kJ/mol
Entropy at 298.15 K (vibrations below 60 cm^-1 counted as 60): 420.6 J/(mol K)
Rotational constants (GHz): 1.334, 1.100, 0.640